## Geometry of C#CC/C=C/C=C/C=C/Oc1ccccc1, C15H14O (computed, gas phase, Å, at the energy minimum)

Rotational constants (GHz): 1.826, 0.126, 0.120

30
C#CC/C=C/C=C/C=C/Oc1ccccc1 C15H14O
C -0.20 5.69 -2.99
C -1.27 5.48 -2.47
C -2.56 5.21 -1.84
C -2.60 3.94 -1.04
C -1.58 3.08 -0.88
C -1.67 1.87 -0.10
C -0.64 1.02 0.06
C -0.70 -0.21 0.82
C 0.35 -1.01 0.96
O 0.29 -2.12 1.77
C 1.13 -3.16 1.46
C 1.57 -3.42 0.17
C 2.40 -4.52 -0.05
C 2.78 -5.35 1.00
C 2.31 -5.08 2.28
C 1.49 -3.99 2.52
H 0.73 5.89 -3.45
H -2.82 6.05 -1.19
H -3.33 5.18 -2.61
H -3.56 3.72 -0.57
H -0.63 3.31 -1.35
H -2.62 1.63 0.36
H 0.31 1.26 -0.41
H -1.64 -0.48 1.30
H 1.32 -0.81 0.51
H 1.26 -2.79 -0.65
H 2.75 -4.72 -1.05
H 3.42 -6.20 0.81
H 2.59 -5.72 3.10
H 1.12 -3.76 3.51